# Calculated bond dissociation enthalpies (isolated molecules, 298.15 K, some bonds left out, ±0.02 eV)

## NC(=O)c1nccc(S)n1

{"bond": "C-N", "radicals_formed": "amino radical, [NH2] + O=[C]c1nccc(S)n1", "bond_dissociation_enthalpy_ev": 4.446}
{"bond": "C-C", "radicals_formed": "N[C]=O + Sc1ccn[c]n1", "bond_dissociation_enthalpy_ev": 4.192}
{"bond": "C-S", "radicals_formed": "NC(=O)c1n[c]ccn1 + sulfanyl radical, [SH]", "bond_dissociation_enthalpy_ev": 3.717}
{"bond": "N-H", "radicals_formed": "[NH]C(=O)c1nccc(S)n1 + hydrogen atom, [H]", "bond_dissociation_enthalpy_ev": 5.016}
{"bond": "C-H", "radicals_formed": "NC(=O)c1n[c]cc(S)n1 + hydrogen atom, [H]", "bond_dissociation_enthalpy_ev": 4.680}
{"bond": "C-H", "radicals_formed": "NC(=O)c1nc[c]c(S)n1 + hydrogen atom, [H]", "bond_dissociation_enthalpy_ev": 4.993}
{"bond": "S-H", "radicals_formed": "NC(=O)c1nccc([S])n1 + hydrogen atom, [H]", "bond_dissociation_enthalpy_ev": 3.899}

## COc1cccc(C(=O)NCS)c1

{"bond": "C-O", "radicals_formed": "methyl radical, [CH3] + [O]c1cccc(C(=O)NCS)c1", "bond_dissociation_enthalpy_ev": 2.885}
{"bond": "C-O", "radicals_formed": "methoxy radical, C[O] + O=C(NCS)c1c[c]ccc1", "bond_dissociation_enthalpy_ev": 4.456}
{"bond": "C-C", "radicals_formed": "COc1c[c]ccc1 + O=[C]NCS", "bond_dissociation_enthalpy_ev": 4.467}
{"bond": "C-N", "radicals_formed": "COc1cccc([C]=O)c1 + [NH]CS", "bond_dissociation_enthalpy_ev": 4.187}
{"bond": "C-N", "radicals_formed": "COc1cccc(C([NH])=O)c1 + [CH2]S", "bond_dissociation_enthalpy_ev": 3.874}
{"bond": "C-S", "radicals_formed": "[CH2]NC(=O)c1cccc(OC)c1 + sulfanyl radical, [SH]", "bond_dissociation_enthalpy_ev": 2.984}
{"bond": "C-H", "radicals_formed": "[CH2]Oc1cccc(C(=O)NCS)c1 + hydrogen atom, [H]", "bond_dissociation_enthalpy_ev": 4.259}
{"bond": "C-H", "radicals_formed": "COc1[c]ccc(C(=O)NCS)c1 + hydrogen atom, [H]", "bond_dissociation_enthalpy_ev": 4.922}
{"bond": "C-H", "radicals_formed": "COc1c[c]cc(C(=O)NCS)c1 + hydrogen atom, [H]", "bond_dissociation_enthalpy_ev": 4.896}
{"bond": "C-H", "radicals_formed": "COc1cc[c]c(C(=O)NCS)c1 + hydrogen atom, [H]", "bond_dissociation_enthalpy_ev": 4.859}
{"bond": "N-H", "radicals_formed": "COc1cccc(C(=O)[N]CS)c1 + hydrogen atom, [H]", "bond_dissociation_enthalpy_ev": 4.603}
{"bond": "C-H", "radicals_formed": "COc1cccc(C(=O)N[CH]S)c1 + hydrogen atom, [H]", "bond_dissociation_enthalpy_ev": 3.982}
{"bond": "S-H", "radicals_formed": "COc1cccc(C(=O)NC[S])c1 + hydrogen atom, [H]", "bond_dissociation_enthalpy_ev": 3.839}
{"bond": "C-H", "radicals_formed": "COc1[c]c(C(=O)NCS)ccc1 + hydrogen atom, [H]", "bond_dissociation_enthalpy_ev": 4.938}

## COCN(C)C(=O)CCc1ccccc1

{"bond": "C-O", "radicals_formed": "methyl radical, [CH3] + CN(C[O])C(=O)CCc1ccccc1", "bond_dissociation_enthalpy_ev": 3.665}
{"bond": "C-O", "radicals_formed": "methoxy radical, C[O] + [CH2]N(C)C(=O)CCc1ccccc1", "bond_dissociation_enthalpy_ev": 3.582}
{"bond": "C-N", "radicals_formed": "[CH2]OC + C[N]C(=O)CCc1ccccc1", "bond_dissociation_enthalpy_ev": 3.914}
{"bond": "C-N", "radicals_formed": "COC[N]C(=O)CCc1ccccc1 + methyl radical, [CH3]", "bond_dissociation_enthalpy_ev": 3.903}
{"bond": "C-N", "radicals_formed": "C[N]COC + O=[C]CCc1ccccc1", "bond_dissociation_enthalpy_ev": 4.023}
{"bond": "C-C", "radicals_formed": "COCN(C)[C]=O + [CH2]Cc1ccccc1", "bond_dissociation_enthalpy_ev": 3.772}
{"bond": "C-C", "radicals_formed": "[CH2]C(=O)N(C)COC + benzyl radical, [CH2]c1ccccc1", "bond_dissociation_enthalpy_ev": 3.281}
{"bond": "C-C", "radicals_formed": "[CH2]CC(=O)N(C)COC + phenyl radical, [c]1ccccc1", "bond_dissociation_enthalpy_ev": 4.516}
{"bond": "C-H", "radicals_formed": "[CH2]OCN(C)C(=O)CCc1ccccc1 + hydrogen atom, [H]", "bond_dissociation_enthalpy_ev": 4.216}
{"bond": "C-H", "radicals_formed": "CO[CH]N(C)C(=O)CCc1ccccc1 + hydrogen atom, [H]", "bond_dissociation_enthalpy_ev": 4.145}
{"bond": "C-H", "radicals_formed": "[CH2]N(COC)C(=O)CCc1ccccc1 + hydrogen atom, [H]", "bond_dissociation_enthalpy_ev": 4.091}
{"bond": "C-H", "radicals_formed": "COCN(C)C(=O)[CH]Cc1ccccc1 + hydrogen atom, [H]", "bond_dissociation_enthalpy_ev": 4.158}
{"bond": "C-H", "radicals_formed": "COCN(C)C(=O)C[CH]c1ccccc1 + hydrogen atom, [H]", "bond_dissociation_enthalpy_ev": 3.871}
{"bond": "C-H", "radicals_formed": "COCN(C)C(=O)CCc1[c]cccc1 + hydrogen atom, [H]", "bond_dissociation_enthalpy_ev": 4.859}
{"bond": "C-H", "radicals_formed": "COCN(C)C(=O)CCc1c[c]ccc1 + hydrogen atom, [H]", "bond_dissociation_enthalpy_ev": 4.877}
{"bond": "C-H", "radicals_formed": "COCN(C)C(=O)CCc1cc[c]cc1 + hydrogen atom, [H]", "bond_dissociation_enthalpy_ev": 4.893}

## c1nc2c(o1)NCO2

{"bond": "N-H", "radicals_formed": "c1nc2c(o1)[N]CO2 + hydrogen atom, [H]", "bond_dissociation_enthalpy_ev": 2.805}
{"bond": "C-H", "radicals_formed": "[CH]1Nc2ocnc2O1 + hydrogen atom, [H]", "bond_dissociation_enthalpy_ev": 3.995}

## NC(=O)c1cc([N+](=O)[O-])on1

{"bond": "C-N", "radicals_formed": "amino radical, [NH2] + O=[C]c1cc([N+](=O)[O-])on1", "bond_dissociation_enthalpy_ev": 4.553}
{"bond": "C-C", "radicals_formed": "N[C]=O + O=[N+]([O-])c1c[c]no1", "bond_dissociation_enthalpy_ev": 4.606}
{"bond": "N-H", "radicals_formed": "[NH]C(=O)c1cc([N+](=O)[O-])on1 + hydrogen atom, [H]", "bond_dissociation_enthalpy_ev": 5.071}
{"bond": "C-H", "radicals_formed": "NC(=O)c1[c]c([N+](=O)[O-])on1 + hydrogen atom, [H]", "bond_dissociation_enthalpy_ev": 5.427}
{"bond": "C-N", "radicals_formed": "NC(=O)c1c[c]on1 + O=[N+][O-]", "bond_dissociation_enthalpy_ev": 3.009}

## NS(=O)(=O)c1ncn[nH]1

{"bond": "N-S", "radicals_formed": "amino radical, [NH2] + O=[S](=O)c1ncn[nH]1", "bond_dissociation_enthalpy_ev": 3.462}
{"bond": "C-S", "radicals_formed": "N[S](=O)=O + [c]1ncn[nH]1", "bond_dissociation_enthalpy_ev": 3.699}
{"bond": "N-H", "radicals_formed": "[NH]S(=O)(=O)c1ncn[nH]1 + hydrogen atom, [H]", "bond_dissociation_enthalpy_ev": 4.701}
{"bond": "C-H", "radicals_formed": "NS(=O)(=O)c1n[c]n[nH]1 + hydrogen atom, [H]", "bond_dissociation_enthalpy_ev": 5.148}
{"bond": "N-H", "radicals_formed": "NS(=O)(=O)C1=NC=N[N]1 + hydrogen atom, [H]", "bond_dissociation_enthalpy_ev": 4.846}